Calculated positions (nm) and forces (kJ/mol/nm, ±9), distorted molecules. Atoms in the order of the SMILES, hydrogens last

**COCCC(=O)/C=C/c1ccncc1**

Energy above the relaxed shape: 674.7 kJ/mol

27
positions, forces
C -0.4644 -0.2278 0.1774 2522 3168 2497
O -0.3446 -0.1293 0.1289 -5605 -1301 1366
C -0.2293 -0.1978 0.1211 2004 1424 2174
C -0.1406 -0.0878 0.0596 5553 -5283 7752
C 0.0076 -0.1554 0.0458 -456 -4516 655
O 0.0373 -0.2845 0.0734 -1671 6469 -1269
C 0.1102 -0.0639 -0.0059 2411 -10982 2225
C 0.0869 0.0532 -0.0260 95 11330 -3789
C 0.1967 0.1463 -0.0869 -842 906 -805
C 0.3355 0.1058 -0.1077 -1263 3153 -1097
C 0.4277 0.2053 -0.1675 -11418 1868 1972
N 0.3827 0.3356 -0.1987 4706 -5368 313
C 0.2573 0.3401 -0.1869 -541 11879 -2491
C 0.1534 0.2854 -0.1394 -134 -8832 3637
H -0.4725 -0.3047 0.1077 -470 -937 -1352
H -0.4258 -0.2731 0.2764 -636 752 -1406
H -0.5540 -0.1612 0.1983 1211 -1001 -639
H -0.1985 -0.2441 0.2242 8 1081 -1549
H -0.2301 -0.2766 0.0556 -220 -2112 -1701
H -0.1722 -0.0605 -0.0243 -2614 2134 -6805
H -0.1245 -0.0051 0.1269 -312 246 213
H 0.2083 -0.1202 -0.0206 -1136 1190 217
H -0.0109 0.1069 -0.0314 761 -861 676
H 0.3638 0.0050 -0.0848 378 -123 172
H 0.5171 0.1897 -0.1758 9369 -1814 -980
H 0.2332 0.4687 -0.2035 11 -3071 -145
H 0.0599 0.3273 -0.1301 -1708 598 158

Bond to hydrogen, length, relaxed length, force on H away from its neighbour:
C1–H15 0.1041 0.1094 1634
C1–H16 0.1155 0.1094 -1712
C1–H17 0.1136 0.1086 -1660
C3–H18 0.1171 0.1095 -1788
C3–H19 0.1025 0.1095 2713
C4–H20 0.0937 0.1092 7595
C4–H21 0.1078 0.1092 275
C7–H22 0.1141 0.1082 -1592
C8–H23 0.1117 0.1084 -1113
C10–H24 0.1072 0.1082 252
C11–H25 0.0911 0.1082 9591
C13–H26 0.1319 0.1082 -2978
C14–H27 0.1029 0.1082 1810

**CP(C)NC(N)=S**

Energy above the relaxed shape: 562.2 kJ/mol

16
positions, forces
C -0.1374 0.1266 0.1105 2939 -753 1198
P -0.0129 -0.0090 0.0804 -522 -353 -1374
C -0.1268 -0.1469 0.0553 3621 -4766 4210
N 0.0255 0.0024 -0.0880 2322 837 414
C 0.1624 0.0228 -0.1427 -3829 -1433 7764
N 0.2562 0.0084 -0.0427 11204 7440 -35472
S 0.1650 0.0516 -0.2909 1522 1203 -6107
H -0.1799 0.1006 0.2069 -84 534 182
H -0.2078 0.1374 0.0380 -2110 -70 -1993
H -0.0754 0.2160 0.1068 -241 209 653
H -0.1652 -0.1735 0.1578 89 393 -518
H -0.0715 -0.2622 0.0352 -1172 3493 86
H -0.2094 -0.1413 0.0001 -2921 655 -2719
H -0.0421 0.0359 -0.1542 -203 -67 -156
H 0.2355 -0.0072 0.0252 -8408 -7373 30844
H 0.3504 0.0007 -0.1007 -2206 52 2988

Bond to hydrogen, length, relaxed length, force on H away from its neighbour:
C1–H8 0.1085 0.1090 67
C1–H9 0.1016 0.1090 2876
C1–H10 0.1089 0.1088 12
C3–H11 0.1126 0.1090 -595
C3–H12 0.1294 0.1088 -3625
C3–H13 0.0995 0.1091 3970
N4–H14 0.1004 0.1010 217
N6–H15 0.0727 0.1006 32793
N6–H16 0.1109 0.1002 -3440

**O=NO/C=C\CO**

Energy above the relaxed shape: 195.5 kJ/mol

12
positions, forces
O -0.0028 0.3597 0.1023 -1230 -4458 1329
N -0.0384 0.2528 0.1474 1230 3277 -1214
O 0.0102 0.1348 0.0608 2521 8750 -3396
C -0.0113 0.0240 0.1035 -5077 -2831 8020
C -0.0098 -0.0841 0.0403 1454 -4668 -3827
C 0.0558 -0.0960 -0.0903 -4510 2419 -2563
O -0.0241 -0.1630 -0.1968 -2264 1482 889
H -0.0717 0.0165 0.2019 1216 524 -931
H -0.0393 -0.1771 0.0802 -407 -588 805
H 0.0796 -0.0020 -0.1378 514 483 487
H 0.1292 -0.1583 -0.0941 4854 -3173 497
H -0.1104 -0.1104 -0.2002 1700 -1215 -96

Bond to hydrogen, length, relaxed length, force on H away from its neighbour:
C4–H8 0.1157 0.1081 -1461
C5–H9 0.1054 0.1082 937
C6–H10 0.1080 0.1090 320
C6–H11 0.0963 0.1089 5730
O7–H12 0.1011 0.0959 -2080

**C=C[C@H]1C(=O)OC[C@H]1[SiH3]**

Energy above the relaxed shape: 98.9 kJ/mol

19
positions, forces
C -0.0318 -0.2029 0.1427 -505 404 -682
C 0.0452 -0.0976 0.1146 -1410 -365 1292
C 0.0763 -0.0475 -0.0169 5374 -2192 -871
C 0.0300 -0.1416 -0.1263 2401 -1976 -627
O 0.0851 -0.2459 -0.1628 -1572 2031 833
O -0.0739 -0.0873 -0.1863 -854 -135 -1414
C -0.1032 0.0410 -0.1340 -544 433 2373
C 0.0297 0.0827 -0.0578 -1441 2449 -2704
Si 0.0126 0.2231 0.0616 -1687 -172 1299
H -0.0831 -0.2600 0.0655 417 -78 50
H -0.0640 -0.2211 0.2422 100 -279 689
H 0.0755 -0.0338 0.1947 392 138 572
H 0.2000 -0.0516 -0.0219 -2778 130 -30
H -0.1766 0.0232 -0.0505 58 387 -1015
H -0.1440 0.1093 -0.2115 517 -604 510
H 0.0912 0.1251 -0.1407 119 -442 526
H -0.0922 0.1777 0.1709 918 550 -937
H -0.0364 0.3471 -0.0048 77 -301 1
H 0.1382 0.2524 0.1283 418 25 135

Bond to hydrogen, length, relaxed length, force on H away from its neighbour:
C1–H10 0.1089 0.1082 -191
C1–H11 0.1062 0.1079 663
C2–H12 0.1068 0.1085 623
C3–H13 0.1239 0.1089 -2777
C7–H14 0.1126 0.1092 -852
C7–H15 0.1111 0.1087 -917
C8–H16 0.1116 0.1094 -493
Si9–H17 0.1581 0.1475 -1414
Si9–H18 0.1489 0.1476 -276
Si9–H19 0.1452 0.1477 429